Reaction thermochemistry, calculated (gas phase, 298.15 K, ±0.7 kcal/mol)

reaction	ΔH (kcal/mol)	ΔG (kcal/mol)
CC(C)C(=CN(C)C)C1CC1 = C=C(C)C(=CN(C)C)C1CC1 + [H][H]	24.1	15.9
C=C(C)C(O)(CN(C)C)C1CC1 = C=C(C)C(=CN(C)C)C1CC1 + O	7.3	-4.5
CN(C)C=C(C1CC1)C(C)(C)O = C=C(C)C(=CN(C)C)C1CC1 + O	10.3	-1.5
C=C(CCl)C(=CN(C)C)C1CC1 + Cl = C=C(C)C(=CN(C)C)C1CC1 + ClCl	25.8	25.9
C=C(C)C(=CN(C)C)CCC = C=C(C)C(=CN(C)C)C1CC1 + [H][H]	35.1	27.3
C=C(C)C(Br)(CN(C)C)C1CC1 = C=C(C)C(=CN(C)C)C1CC1 + Br	10.6	-0.9
C=C(C)C(CN(C)C)C1CC1 = C=C(C)C(=CN(C)C)C1CC1 + [H][H]	23.8	15.4
C=C(C)C(=CN(C)C)C(C)C = C=C(C)C(=CN(C)C)C1CC1 + [H][H]	33.4	25.9